**Proton affinities of CC(=O)CC(=O)CC=O (computed, isolated molecules, 298.15 K, from a machine-learned potential, ±0.5 kcal/mol)**

| ion formed | atom | proton affinity (kcal/mol) |
| --- | --- | --- |
| CC(=[OH+])CC(=O)CC=O | O | 205.5 |
| CC(=O)CC(=O)CC=[OH+] | O | 201.1 |